Conformers (computed, gas phase, atoms numbered as in the SMILES, hydrogens last, ±0.4 kJ/mol)

NC(=O)CCC(=O)c1ccc(F)cc1:

conformer,shape,ΔE (kJ/mol)
1,H15-N1-C2-O3 -9°; N1-C2-C4-C5 -92°; C2-C4-C5-C6 79°; C4-C5-C6-O7 3°; C5-C6-C8-C9 -177°; hydrogen bond N1-H···O7 2.17 Å,0.0
2,H15-N1-C2-O3 11°; N1-C2-C4-C5 144°; C2-C4-C5-C6 -69°; C4-C5-C6-O7 -3°; C5-C6-C8-C9 0°,0.5
3,H15-N1-C2-O3 178°; N1-C2-C4-C5 -179°; C2-C4-C5-C6 -180°; C4-C5-C6-O7 0°; C5-C6-C8-C9 -180°,4.5
4,H15-N1-C2-O3 169°; N1-C2-C4-C5 165°; C2-C4-C5-C6 -69°; C4-C5-C6-O7 -45°; C5-C6-C8-C9 152°,4.8

NC(=O)CCC(=O)c1cccs1:

conformer,shape,ΔE (kJ/mol)
1,H13-N1-C2-O3 -9°; N1-C2-C4-C5 -92°; C2-C4-C5-C6 78°; C4-C5-C6-O7 5°; C5-C6-C8-C9 2°; hydrogen bond N1-H···O7 2.16 Å,0.0
2,H13-N1-C2-O3 -12°; N1-C2-C4-C5 -134°; C2-C4-C5-C6 70°; C4-C5-C6-O7 3°; C5-C6-C8-C9 1°,1.3
3,H13-N1-C2-O3 -9°; N1-C2-C4-C5 -92°; C2-C4-C5-C6 79°; C4-C5-C6-O7 3°; C5-C6-C8-C9 -177°; hydrogen bond N1-H···O7 2.16 Å,3.4
4,H13-N1-C2-O3 -178°; N1-C2-C4-C5 178°; C2-C4-C5-C6 -180°; C4-C5-C6-O7 1°; C5-C6-C8-C9 1°,5.5

NC(=O)CCC(N)=O:

conformer,shape,ΔE (kJ/mol)
1,H9-N1-C2-O3 -164°; N1-C2-C4-C5 -89°; C2-C4-C5-C6 75°; C4-C5-C6-N7 -167°; C5-C6-N7-H15 5°; hydrogen bond N1-H···O8 2.13 Å,0.0
2,H9-N1-C2-O3 2°; N1-C2-C4-C5 -170°; C2-C4-C5-C6 76°; C4-C5-C6-N7 -87°; C5-C6-N7-H15 172°; hydrogen bond N7-H···O3 2.10 Å,0.0

NCC(=O)CCC(=O)B(O)O:

conformer,shape,ΔE (kJ/mol)
1,H12-N1-C2-C3 79°; N1-C2-C3-O4 -159°; C2-C3-C5-C6 176°; C3-C5-C6-C7 77°; C5-C6-C7-O8 69°; hydrogen bond O11-H···O4 1.91 Å,0.0
2,H12-N1-C2-C3 177°; N1-C2-C3-O4 -55°; C2-C3-C5-C6 -69°; C3-C5-C6-C7 -73°; C5-C6-C7-O8 -81°; hydrogen bond O10-H···N1 1.88 Å; hydrogen bond O11-H···O8 2.20 Å,2.4
3,H12-N1-C2-C3 169°; N1-C2-C3-O4 100°; C2-C3-C5-C6 165°; C3-C5-C6-C7 170°; C5-C6-C7-O8 -7°; hydrogen bond O10-H···O8 2.26 Å,2.9
4,H12-N1-C2-C3 51°; N1-C2-C3-O4 -5°; C2-C3-C5-C6 -110°; C3-C5-C6-C7 72°; C5-C6-C7-O8 -94°; hydrogen bond O10-H···O8 2.28 Å,4.0

NCC(=O)CCC(=O)Br:

conformer,shape,ΔE (kJ/mol)
1,H10-N1-C2-C3 58°; N1-C2-C3-O4 -3°; C2-C3-C5-C6 157°; C3-C5-C6-C7 -67°; C5-C6-C7-O8 -2°,0.0
2,H10-N1-C2-C3 -31°; N1-C2-C3-O4 17°; C2-C3-C5-C6 -157°; C3-C5-C6-C7 67°; C5-C6-C7-O8 4°,2.1
3,H10-N1-C2-C3 56°; N1-C2-C3-O4 -1°; C2-C3-C5-C6 179°; C3-C5-C6-C7 179°; C5-C6-C7-O8 0°,4.2

NCC(=O)CCC(=O)Cl:

conformer,shape,ΔE (kJ/mol)
1,H10-N1-C2-C3 58°; N1-C2-C3-O4 -4°; C2-C3-C5-C6 155°; C3-C5-C6-C7 -66°; C5-C6-C7-O8 -2°,0.0
2,H10-N1-C2-C3 -57°; N1-C2-C3-O4 0°; C2-C3-C5-C6 -180°; C3-C5-C6-C7 180°; C5-C6-C7-O8 0°,4.4
3,H10-N1-C2-C3 -146°; N1-C2-C3-O4 15°; C2-C3-C5-C6 -178°; C3-C5-C6-C7 -71°; C5-C6-C7-O8 -13°,6.3
4,H10-N1-C2-C3 -55°; N1-C2-C3-O4 2°; C2-C3-C5-C6 -180°; C3-C5-C6-C7 -56°; C5-C6-C7-O8 144°,6.4
5,H10-N1-C2-C3 -150°; N1-C2-C3-O4 18°; C2-C3-C5-C6 -171°; C3-C5-C6-C7 -179°; C5-C6-C7-O8 0°,7.0